One bond to hydrogen stretched or pressed, calculated positions (Å) and forces (kcal/mol/Å, ±0.2). Atoms in the order of the SMILES, hydrogens last

molecule                        bond     relaxed length (Å)  length (Å)  force on H, away from its neighbour (kcal/mol/Å)  energy above the relaxed shape (kcal/mol)
CC(=O)N/C=C(\C1CC1)[Si](C)(C)C  C13–H31  1.091               1.200       -60.5                                             3.6
CC(C)(C)N(N)C(=O)O              N6–H19   1.010               0.928       107.3                                             4.0
C=C[C@@H](CF)O/C=C\CN           C4–H15   1.088               1.197       -61.5                                             3.8

**CC(=O)N/C=C(\C1CC1)[Si](C)(C)C**

Positions:
C1 -1.281 4.378 0.953
C2 -0.601 3.425 0.004
O3 -0.111 3.788 -1.046
N4 -0.558 2.119 0.426
C5 0.048 1.107 -0.311
C6 0.120 -0.178 0.084
C7 -0.449 -0.582 1.409
C8 -1.391 -1.748 1.528
C9 -1.907 -0.352 1.739
Si10 1.063 -1.404 -0.959
C11 2.320 -2.256 0.132
C12 1.920 -0.505 -2.353
C13 -0.064 -2.706 -1.696
H14 -0.520 4.998 1.425
H15 -1.855 3.872 1.726
H16 -1.934 5.031 0.380
H17 -0.988 1.871 1.300
H18 0.464 1.466 -1.243
H19 0.231 -0.469 2.248
H20 -1.300 -2.390 2.390
H21 -1.686 -2.242 0.615
H22 -2.530 0.058 0.957
H23 -2.171 -0.057 2.744
H24 3.054 -1.547 0.515
H25 2.856 -3.031 -0.419
H26 1.836 -2.731 0.986
H27 2.515 -1.208 -2.938
H28 1.204 -0.038 -3.032
H29 2.590 0.273 -1.985
H30 0.492 -3.315 -2.412
H31 -0.986 -2.205 -2.279
H32 -0.467 -3.378 -0.938

Forces:
C1 0.1 0.6 -0.2
C2 -0.3 -0.4 0.9
O3 0.3 0.4 -0.9
N4 0.1 -0.9 0.4
C5 0.2 0.5 -0.7
C6 0.0 0.4 0.1
C7 0.8 0.1 0.7
C8 -0.2 -0.1 -0.4
C9 -0.3 -0.4 0.0
Si10 -1.5 1.6 -0.6
C11 -0.1 -0.2 -0.1
C12 0.3 0.1 -0.1
C13 -41.4 23.1 -26.1
H14 -0.2 -0.2 -0.1
H15 0.0 0.1 0.1
H16 0.1 -0.2 0.2
H17 0.1 0.2 -0.4
H18 -0.3 -0.3 0.7
H19 -0.3 -0.1 -0.5
H20 0.1 -0.1 0.0
H21 0.0 0.3 0.2
H22 0.0 0.1 0.0
H23 0.1 0.0 -0.1
H24 0.0 0.2 0.0
H25 0.2 -0.2 0.0
H26 -0.2 -0.1 0.1
H27 0.0 -0.1 -0.1
H28 0.0 0.0 0.1
H29 -0.2 -0.3 0.0
H30 -1.8 0.7 -1.3
H31 46.4 -25.6 29.2
H32 -1.8 0.8 -1.1

**CC(C)(C)N(N)C(=O)O**

Positions:
C1 -0.530 -1.523 -0.493
C2 0.047 -0.110 -0.535
C3 1.525 -0.160 -0.912
C4 -0.666 0.743 -1.582
N5 -0.071 0.532 0.806
N6 0.937 0.291 1.764
C7 -1.330 0.743 1.369
O8 -2.361 0.682 0.751
O9 -1.298 1.058 2.670
H10 -1.592 -1.492 -0.264
H11 -0.392 -2.012 -1.457
H12 -0.022 -2.129 0.261
H13 1.605 -0.519 -1.936
H14 2.101 -0.838 -0.284
H15 1.974 0.833 -0.870
H16 -0.489 0.307 -2.565
H17 -0.261 1.755 -1.576
H18 -1.732 0.791 -1.398
H19 1.711 0.735 1.508
H20 1.142 -0.701 1.827
H21 -0.368 0.978 2.940

Forces:
C1 0.8 0.2 -0.4
C2 0.0 -0.3 0.4
C3 0.1 0.1 -0.2
C4 0.1 0.0 0.3
N5 -1.6 0.5 0.5
N6 -85.1 -52.7 26.7
C7 0.3 -0.3 0.1
O8 -0.4 0.2 -0.1
O9 0.0 0.1 -0.3
H10 -0.3 0.0 0.1
H11 -0.1 0.0 0.1
H12 -0.1 0.0 0.1
H13 0.1 0.0 0.1
H14 -0.1 0.1 0.2
H15 -0.1 -0.1 0.1
H16 0.0 0.1 -0.1
H17 0.0 0.0 0.0
H18 -0.2 0.0 -0.1
H19 88.8 53.0 -28.8
H20 -2.0 -0.6 1.3
H21 -0.2 -0.2 0.1

**C=C[C@@H](CF)O/C=C\CN**

Positions:
C1 -0.641 0.509 2.210
C2 0.262 1.416 1.844
C3 1.002 1.386 0.541
C4 2.492 1.167 0.743
F5 2.988 2.182 1.544
O6 0.594 0.328 -0.308
C7 -0.572 0.557 -0.987
C8 -1.201 -0.406 -1.658
C9 -0.765 -1.834 -1.717
N10 -1.919 -2.710 -1.495
H11 -0.906 -0.313 1.561
H12 -1.136 0.578 3.167
H13 0.518 2.237 2.501
H14 0.869 2.345 0.025
H15 3.065 1.197 -0.308
H16 2.670 0.216 1.242
H17 -0.933 1.577 -0.960
H18 -2.098 -0.133 -2.197
H19 -0.378 -2.055 -2.713
H20 0.055 -1.989 -1.010
H21 -1.640 -3.678 -1.569
H22 -2.272 -2.579 -0.555

Forces:
C1 0.0 0.1 0.3
C2 0.3 -0.7 -0.2
C3 1.4 0.3 -3.1
C4 27.1 4.1 -47.4
F5 -0.4 -2.2 -2.6
O6 -0.9 0.8 0.3
C7 0.8 0.0 0.5
C8 0.1 -0.5 -0.3
C9 0.2 0.5 0.4
N10 -0.2 0.0 0.4
H11 0.0 -0.1 -0.1
H12 0.0 -0.1 -0.1
H13 0.1 0.4 0.4
H14 -0.1 -0.1 0.2
H15 -29.6 -2.2 53.9
H16 1.4 0.0 -1.9
H17 0.0 0.1 0.0
H18 -0.1 -0.1 0.0
H19 0.0 -0.1 -0.3
H20 0.0 -0.1 -0.1
H21 -0.1 -0.1 0.0
H22 0.1 0.0 -0.3